Proton affinities, computed (isolated molecules, 298.15 K, ±0.5 kcal/mol):

**CN(C)c1csc(C(C)(C)C)n1**

ion formed	atom	proton affinity (kcal/mol)
CN(C)c1csc(C(C)(C)C)[nH+]1	N	228.2
C[NH+](C)c1csc(C(C)(C)C)n1	N	224.1

**CS(=O)C(=O)C(=O)C1CC1**

ion formed	atom	proton affinity (kcal/mol)
CS(=[OH+])C(=O)C(=O)C1CC1	O	214.7

**C#Cc1cc(CN)ccc1C(C)=O**

ion formed	atom	proton affinity (kcal/mol)
C#Cc1cc(CN)ccc1C(C)=[OH+]	O	217.1
C#Cc1cc(C[NH3+])ccc1C(C)=O	N	217.0

**CC(C)C(C)(C)CC#N**

ion formed	atom	proton affinity (kcal/mol)
CC(C)C(C)(C)CC#[NH+]	N	194.1

**C=Cc1cccc(C(=O)O)n1**

ion formed	atom	proton affinity (kcal/mol)
C=Cc1cccc(C(=O)O)[nH+]1	N	222.0
C=Cc1cccc(C(O)=[OH+])n1	O	203.9

**Cc1ccc(COO)cc1**

ion formed	atom	proton affinity (kcal/mol)
Cc1ccc(C[OH+]O)cc1	O	187.5

**O=C=CC=CCl**

ion formed	atom	proton affinity (kcal/mol)
[OH+]=C=CC=CCl	O	158.1

**NC(=O)C=CC(=O)OCc1ccc(F)cc1**

ion formed	atom	proton affinity (kcal/mol)
NC(=[OH+])C=CC(=O)OCc1ccc(F)cc1	O	220.4
NC(=O)C=CC(=O)[OH+]Cc1ccc(F)cc1	O	182.7